Bond strengths, calculated (gas phase, 298.15 K, from a machine-learned potential, ±2 kJ/mol)

**C=CC1NC1CCO**

{"bond": "C-C", "radicals_formed": "[CH]=C (vinyl radical) + OCCC1[CH]N1", "bond_dissociation_enthalpy_kj_per_mol": 445.6}
{"bond": "C-C", "radicals_formed": "C=CC1[CH]N1 + [CH2]CO", "bond_dissociation_enthalpy_kj_per_mol": 408.9}
{"bond": "C-C", "radicals_formed": "[CH2]C1NC1C=C + [CH2]O", "bond_dissociation_enthalpy_kj_per_mol": 360.7}
{"bond": "C-O", "radicals_formed": "[CH2]CC1NC1C=C + [OH] (hydroxyl radical)", "bond_dissociation_enthalpy_kj_per_mol": 402.4}
{"bond": "C-H", "radicals_formed": "[CH]=CC1NC1CCO + [H] (hydrogen atom)", "bond_dissociation_enthalpy_kj_per_mol": 468.4}
{"bond": "C-H", "radicals_formed": "C=[C]C1NC1CCO + [H] (hydrogen atom)", "bond_dissociation_enthalpy_kj_per_mol": 448.4}
{"bond": "C-H", "radicals_formed": "C=C[C]1NC1CCO + [H] (hydrogen atom)", "bond_dissociation_enthalpy_kj_per_mol": 385.8}
{"bond": "N-H", "radicals_formed": "C=CC1[N]C1CCO + [H] (hydrogen atom)", "bond_dissociation_enthalpy_kj_per_mol": 399.8}
{"bond": "C-H", "radicals_formed": "C=CC1N[C]1CCO + [H] (hydrogen atom)", "bond_dissociation_enthalpy_kj_per_mol": 431.9}
{"bond": "C-H", "radicals_formed": "C=CC1NC1[CH]CO + [H] (hydrogen atom)", "bond_dissociation_enthalpy_kj_per_mol": 411.4}
{"bond": "C-H", "radicals_formed": "C=CC1NC1C[CH]O + [H] (hydrogen atom)", "bond_dissociation_enthalpy_kj_per_mol": 388.6}
{"bond": "O-H", "radicals_formed": "C=CC1NC1CC[O] + [H] (hydrogen atom)", "bond_dissociation_enthalpy_kj_per_mol": 444.9}

**CC(=O)C1CC(O)OC1=O**

{"bond": "C-C", "radicals_formed": "[CH3] (methyl radical) + O=[C]C1CC(O)OC1=O", "bond_dissociation_enthalpy_kj_per_mol": 377.3}
{"bond": "C-C", "radicals_formed": "C[C]=O (acetyl radical) + O=C1[CH]CC(O)O1", "bond_dissociation_enthalpy_kj_per_mol": 335.9}
{"bond": "C-O", "radicals_formed": "CC(=O)C1C[CH]OC1=O + [OH] (hydroxyl radical)", "bond_dissociation_enthalpy_kj_per_mol": 431.4}
{"bond": "C-H", "radicals_formed": "[CH2]C(=O)C1CC(O)OC1=O + [H] (hydrogen atom)", "bond_dissociation_enthalpy_kj_per_mol": 404.7}
{"bond": "C-H", "radicals_formed": "CC(=O)[C]1CC(O)OC1=O + [H] (hydrogen atom)", "bond_dissociation_enthalpy_kj_per_mol": 383.6}
{"bond": "C-H", "radicals_formed": "CC(=O)C1[CH]C(O)OC1=O + [H] (hydrogen atom)", "bond_dissociation_enthalpy_kj_per_mol": 424.3}
{"bond": "C-H", "radicals_formed": "CC(=O)C1C[C](O)OC1=O + [H] (hydrogen atom)", "bond_dissociation_enthalpy_kj_per_mol": 419.4}
{"bond": "O-H", "radicals_formed": "CC(=O)C1CC([O])OC1=O + [H] (hydrogen atom)", "bond_dissociation_enthalpy_kj_per_mol": 454.5}

**CC(=O)c1ccc(C(F)(F)F)s1**

{"bond": "C-C", "radicals_formed": "[CH3] (methyl radical) + O=[C]c1ccc(C(F)(F)F)s1", "bond_dissociation_enthalpy_kj_per_mol": 359.7}
{"bond": "C-C", "radicals_formed": "C[C]=O (acetyl radical) + FC(F)(F)c1cc[c]s1", "bond_dissociation_enthalpy_kj_per_mol": 432.7}
{"bond": "C-C", "radicals_formed": "CC(=O)c1cc[c]s1 + F[C](F)F", "bond_dissociation_enthalpy_kj_per_mol": 468.5}
{"bond": "C-F", "radicals_formed": "CC(=O)c1ccc([C](F)F)s1 + [F] (fluorine atom)", "bond_dissociation_enthalpy_kj_per_mol": 479.6}
{"bond": "C-H", "radicals_formed": "[CH2]C(=O)c1ccc(C(F)(F)F)s1 + [H] (hydrogen atom)", "bond_dissociation_enthalpy_kj_per_mol": 404.6}
{"bond": "C-H", "radicals_formed": "CC(=O)c1[c]cc(C(F)(F)F)s1 + [H] (hydrogen atom)", "bond_dissociation_enthalpy_kj_per_mol": 485.0}
{"bond": "C-H", "radicals_formed": "CC(=O)c1c[c]c(C(F)(F)F)s1 + [H] (hydrogen atom)", "bond_dissociation_enthalpy_kj_per_mol": 489.4}

**C=CC=C(C(=O)C#CC)C(C)(C)C**

{"bond": "C-C", "radicals_formed": "[CH]=C (vinyl radical) + [CH]=C(C(=O)C#CC)C(C)(C)C", "bond_dissociation_enthalpy_kj_per_mol": 467.4}
{"bond": "C-C", "radicals_formed": "C=CC=[C]C(C)(C)C + CC#C[C]=O", "bond_dissociation_enthalpy_kj_per_mol": 368.8}
{"bond": "C-C", "radicals_formed": "C=CC=C([C]=O)C(C)(C)C + [C]#CC", "bond_dissociation_enthalpy_kj_per_mol": 465.6}
{"bond": "C-C", "radicals_formed": "[C]#CC(=O)C(=CC=C)C(C)(C)C + [CH3] (methyl radical)", "bond_dissociation_enthalpy_kj_per_mol": 527.3}
{"bond": "C-C", "radicals_formed": "C=CC=[C]C(=O)C#CC + C[C](C)C (tert-butyl radical)", "bond_dissociation_enthalpy_kj_per_mol": 393.9}
{"bond": "C-C", "radicals_formed": "C=CC=C([C](C)C)C(=O)C#CC + [CH3] (methyl radical)", "bond_dissociation_enthalpy_kj_per_mol": 288.5}
{"bond": "C-H", "radicals_formed": "[CH]=CC=C(C(=O)C#CC)C(C)(C)C + [H] (hydrogen atom)", "bond_dissociation_enthalpy_kj_per_mol": 467.6}
{"bond": "C-H", "radicals_formed": "C=[C]C=C(C(=O)C#CC)C(C)(C)C + [H] (hydrogen atom)", "bond_dissociation_enthalpy_kj_per_mol": 402.8}
{"bond": "C-H", "radicals_formed": "C=C[C]=C(C(=O)C#CC)C(C)(C)C + [H] (hydrogen atom)", "bond_dissociation_enthalpy_kj_per_mol": 402.2}
{"bond": "C-H", "radicals_formed": "[CH2]C#CC(=O)C(=CC=C)C(C)(C)C + [H] (hydrogen atom)", "bond_dissociation_enthalpy_kj_per_mol": 376.2}
{"bond": "C-H", "radicals_formed": "[CH2]C(C)(C)C(=CC=C)C(=O)C#CC + [H] (hydrogen atom)", "bond_dissociation_enthalpy_kj_per_mol": 426.8}

**CP(CN(N)CCO)c1cccc(C(F)F)c1**

{"bond": "C-P", "radicals_formed": "[CH3] (methyl radical) + NN(CCO)C[P]c1cccc(C(F)F)c1", "bond_dissociation_enthalpy_kj_per_mol": 301.2}
{"bond": "C-P", "radicals_formed": "C[P]c1cccc(C(F)F)c1 + [CH2]N(N)CCO", "bond_dissociation_enthalpy_kj_per_mol": 267.0}
{"bond": "C-N", "radicals_formed": "[CH2]P(C)c1cccc(C(F)F)c1 + N[N]CCO", "bond_dissociation_enthalpy_kj_per_mol": 255.5}
{"bond": "N-N", "radicals_formed": "CP(C[N]CCO)c1cccc(C(F)F)c1 + [NH2] (amino radical)", "bond_dissociation_enthalpy_kj_per_mol": 249.6}
{"bond": "C-N", "radicals_formed": "CP(C[N]N)c1cccc(C(F)F)c1 + [CH2]CO", "bond_dissociation_enthalpy_kj_per_mol": 285.2}
{"bond": "C-C", "radicals_formed": "[CH2]N(N)CP(C)c1cccc(C(F)F)c1 + [CH2]O", "bond_dissociation_enthalpy_kj_per_mol": 350.8}
{"bond": "C-O", "radicals_formed": "[CH2]CN(N)CP(C)c1cccc(C(F)F)c1 + [OH] (hydroxyl radical)", "bond_dissociation_enthalpy_kj_per_mol": 406.2}
{"bond": "C-P", "radicals_formed": "C[P]CN(N)CCO + FC(F)c1c[c]ccc1", "bond_dissociation_enthalpy_kj_per_mol": 362.7}
{"bond": "C-C", "radicals_formed": "CP(CN(N)CCO)c1c[c]ccc1 + F[CH]F", "bond_dissociation_enthalpy_kj_per_mol": 441.7}
{"bond": "C-F", "radicals_formed": "CP(CN(N)CCO)c1cccc([CH]F)c1 + [F] (fluorine atom)", "bond_dissociation_enthalpy_kj_per_mol": 450.9}
{"bond": "C-H", "radicals_formed": "[CH2]P(CN(N)CCO)c1cccc(C(F)F)c1 + [H] (hydrogen atom)", "bond_dissociation_enthalpy_kj_per_mol": 408.5}
{"bond": "C-H", "radicals_formed": "CP([CH]N(N)CCO)c1cccc(C(F)F)c1 + [H] (hydrogen atom)", "bond_dissociation_enthalpy_kj_per_mol": 373.9}
{"bond": "N-H", "radicals_formed": "CP(CN([NH])CCO)c1cccc(C(F)F)c1 + [H] (hydrogen atom)", "bond_dissociation_enthalpy_kj_per_mol": 337.1}
{"bond": "C-H", "radicals_formed": "CP(CN(N)[CH]CO)c1cccc(C(F)F)c1 + [H] (hydrogen atom)", "bond_dissociation_enthalpy_kj_per_mol": 400.6}
{"bond": "C-H", "radicals_formed": "CP(CN(N)C[CH]O)c1cccc(C(F)F)c1 + [H] (hydrogen atom)", "bond_dissociation_enthalpy_kj_per_mol": 390.1}
{"bond": "O-H", "radicals_formed": "CP(CN(N)CC[O])c1cccc(C(F)F)c1 + [H] (hydrogen atom)", "bond_dissociation_enthalpy_kj_per_mol": 450.2}
{"bond": "C-H", "radicals_formed": "CP(CN(N)CCO)c1[c]ccc(C(F)F)c1 + [H] (hydrogen atom)", "bond_dissociation_enthalpy_kj_per_mol": 469.2}
{"bond": "C-H", "radicals_formed": "CP(CN(N)CCO)c1c[c]cc(C(F)F)c1 + [H] (hydrogen atom)", "bond_dissociation_enthalpy_kj_per_mol": 472.5}
{"bond": "C-H", "radicals_formed": "CP(CN(N)CCO)c1cc[c]c(C(F)F)c1 + [H] (hydrogen atom)", "bond_dissociation_enthalpy_kj_per_mol": 475.3}
{"bond": "C-H", "radicals_formed": "CP(CN(N)CCO)c1cccc([C](F)F)c1 + [H] (hydrogen atom)", "bond_dissociation_enthalpy_kj_per_mol": 392.1}
{"bond": "C-H", "radicals_formed": "CP(CN(N)CCO)c1[c]c(C(F)F)ccc1 + [H] (hydrogen atom)", "bond_dissociation_enthalpy_kj_per_mol": 465.5}

**CN(C)c1cc(F)ccn1**

{"bond": "C-N", "radicals_formed": "[CH3] (methyl radical) + C[N]c1cc(F)ccn1", "bond_dissociation_enthalpy_kj_per_mol": 315.0}
{"bond": "C-N", "radicals_formed": "C[N]C + Fc1c[c]ncc1", "bond_dissociation_enthalpy_kj_per_mol": 406.5}
{"bond": "C-F", "radicals_formed": "CN(C)c1c[c]ccn1 + [F] (fluorine atom)", "bond_dissociation_enthalpy_kj_per_mol": 530.1}
{"bond": "C-H", "radicals_formed": "[CH2]N(C)c1cc(F)ccn1 + [H] (hydrogen atom)", "bond_dissociation_enthalpy_kj_per_mol": 379.8}
{"bond": "C-H", "radicals_formed": "CN(C)c1[c]c(F)ccn1 + [H] (hydrogen atom)", "bond_dissociation_enthalpy_kj_per_mol": 476.5}
{"bond": "C-H", "radicals_formed": "CN(C)c1cc(F)[c]cn1 + [H] (hydrogen atom)", "bond_dissociation_enthalpy_kj_per_mol": 489.7}
{"bond": "C-H", "radicals_formed": "CN(C)c1cc(F)c[c]n1 + [H] (hydrogen atom)", "bond_dissociation_enthalpy_kj_per_mol": 447.6}